**Conformers, computed (isolated molecules, atoms numbered as in the SMILES, hydrogens last, machine-learned potential, ±0.4 kJ/mol)**

**C[Si](C)(C)/C=C\C(=O)OCC#N**

conformer,shape,relative energy (kJ/mol)
1,C1-Si2-C5-C6 -63°; C5-C6-C7-O8 0°; C6-C7-O9-C10 180°; C7-O9-C10-C11 -77°,0.00
2,C1-Si2-C5-C6 -63°; C5-C6-C7-O8 0°; C6-C7-O9-C10 180°; C7-O9-C10-C11 -180°,0.62
3,C1-Si2-C5-C6 61°; C5-C6-C7-O8 -176°; C6-C7-O9-C10 -180°; C7-O9-C10-C11 -180°,6.58
4,C1-Si2-C5-C6 -176°; C5-C6-C7-O8 171°; C6-C7-O9-C10 178°; C7-O9-C10-C11 -82°,8.46

**C[Si](C)(C)/C=C/C(=O)OCC1CCC1**

conformer,shape,relative energy (kJ/mol)
1,C1-Si2-C5-C6 -121°; C5-C6-C7-O8 0°; C6-C7-O9-C10 -179°; C7-O9-C10-C11 82°; O9-C10-C11-C12 63°,0.00
2,C1-Si2-C5-C6 -118°; C5-C6-C7-O8 0°; C6-C7-O9-C10 -180°; C7-O9-C10-C11 177°; O9-C10-C11-C12 -69°,0.05
3,C1-Si2-C5-C6 -121°; C5-C6-C7-O8 0°; C6-C7-O9-C10 179°; C7-O9-C10-C11 -94°; O9-C10-C11-C12 74°,0.73
4,C1-Si2-C5-C6 -121°; C5-C6-C7-O8 179°; C6-C7-O9-C10 180°; C7-O9-C10-C11 179°; O9-C10-C11-C12 -174°,2.19

**C[Si](C)(C)/C=C\C(=O)OCC1CCC1**

conformer,shape,relative energy (kJ/mol)
1,C1-Si2-C5-C6 -63°; C5-C6-C7-O8 0°; C6-C7-O9-C10 -179°; C7-O9-C10-C11 -179°; O9-C10-C11-C12 -52°,0.00
2,C1-Si2-C5-C6 -180°; C5-C6-C7-O8 0°; C6-C7-O9-C10 180°; C7-O9-C10-C11 -179°; O9-C10-C11-C12 173°,0.15
3,C1-Si2-C5-C6 -179°; C5-C6-C7-O8 -1°; C6-C7-O9-C10 -180°; C7-O9-C10-C11 -178°; O9-C10-C11-C12 72°,1.59
4,C1-Si2-C5-C6 -178°; C5-C6-C7-O8 -3°; C6-C7-O9-C10 -178°; C7-O9-C10-C11 82°; O9-C10-C11-C12 164°,1.79
5,C1-Si2-C5-C6 -180°; C5-C6-C7-O8 -1°; C6-C7-O9-C10 180°; C7-O9-C10-C11 179°; O9-C10-C11-C12 -51°,3.18

**C[Si](C)(C)/C=C\C(=O)OC[C@H]1CO1**

conformer,shape,relative energy (kJ/mol)
1,C1-Si2-C5-C6 62°; C5-C6-C7-O8 2°; C6-C7-O9-C10 179°; C7-O9-C10-C11 -84°; O9-C10-C11-C12 103°,0.00
2,C1-Si2-C5-C6 64°; C5-C6-C7-O8 -1°; C6-C7-O9-C10 180°; C7-O9-C10-C11 -81°; O9-C10-C11-C12 -146°,0.19
3,C1-Si2-C5-C6 -65°; C5-C6-C7-O8 1°; C6-C7-O9-C10 180°; C7-O9-C10-C11 -179°; O9-C10-C11-C12 -151°,0.85
4,C1-Si2-C5-C6 62°; C5-C6-C7-O8 2°; C6-C7-O9-C10 178°; C7-O9-C10-C11 79°; O9-C10-C11-C12 87°,1.40
5,C1-Si2-C5-C6 -65°; C5-C6-C7-O8 2°; C6-C7-O9-C10 -180°; C7-O9-C10-C11 -179°; O9-C10-C11-C12 96°,2.46

**C[Si](C)(C)/C=C/C(=O)OCC=O**

conformer,shape,relative energy (kJ/mol)
1,C1-Si2-C5-C6 -120°; C5-C6-C7-O8 0°; C6-C7-O9-C10 -179°; C7-O9-C10-C11 -69°; O9-C10-C11-O12 177°,0.00
2,C1-Si2-C5-C6 -120°; C5-C6-C7-O8 1°; C6-C7-O9-C10 175°; C7-O9-C10-C11 -75°; O9-C10-C11-O12 -1°,0.49
3,C1-Si2-C5-C6 -121°; C5-C6-C7-O8 -1°; C6-C7-O9-C10 -180°; C7-O9-C10-C11 177°; O9-C10-C11-O12 176°,3.64
4,C1-Si2-C5-C6 -174°; C5-C6-C7-O8 -2°; C6-C7-O9-C10 -176°; C7-O9-C10-C11 75°; O9-C10-C11-O12 1°,5.32
5,C1-Si2-C5-C6 -56°; C5-C6-C7-O8 179°; C6-C7-O9-C10 179°; C7-O9-C10-C11 69°; O9-C10-C11-O12 -177°,7.30

**C[Si](C)(C)/C=C/C(=O)OCCCO**

conformer,shape,relative energy (kJ/mol)
1,C1-Si2-C5-C6 -121°; C5-C6-C7-O8 176°; C6-C7-O9-C10 -179°; C7-O9-C10-C11 -96°; O9-C10-C11-C12 65°; hydrogen bond O13-H···O8 1.98 Å,0.00
2,C1-Si2-C5-C6 0°; C5-C6-C7-O8 173°; C6-C7-O9-C10 180°; C7-O9-C10-C11 179°; O9-C10-C11-C12 -61°,10.67
3,C1-Si2-C5-C6 0°; C5-C6-C7-O8 0°; C6-C7-O9-C10 -179°; C7-O9-C10-C11 81°; O9-C10-C11-C12 179°,11.87
4,C1-Si2-C5-C6 -53°; C5-C6-C7-O8 -2°; C6-C7-O9-C10 -180°; C7-O9-C10-C11 177°; O9-C10-C11-C12 60°,14.25
5,C1-Si2-C5-C6 120°; C5-C6-C7-O8 0°; C6-C7-O9-C10 180°; C7-O9-C10-C11 -82°; O9-C10-C11-C12 -60°,15.13